Computed bond dissociation enthalpies (gas phase, 298.15 K, from a machine-learned potential, ±2 kJ/mol):

**C=CCCC(C=C)S(C)=O**

bond: radicals formed | bond dissociation enthalpy (kJ/mol)
- C-H: [CH]=CCCC(C=C)S(C)=O + hydrogen atom, [H] | 470
- C-H: [CH]=CC(CCC=C)S(C)=O + hydrogen atom, [H] | 467
- C-H: C=[C]C(CCC=C)S(C)=O + hydrogen atom, [H] | 457
- C-H: C=[C]CCC(C=C)S(C)=O + hydrogen atom, [H] | 452
- C-H: [CH2]S(=O)C(C=C)CCC=C + hydrogen atom, [H] | 426
- C-C: vinyl radical, [CH]=C + [CH2]CC(C=C)S(C)=O | 423
- C-C: C=CCC[CH]S(C)=O + vinyl radical, [CH]=C | 416
- C-H: C=CC[CH]C(C=C)S(C)=O + hydrogen atom, [H] | 412
- C-H: C=C[CH]CC(C=C)S(C)=O + hydrogen atom, [H] | 358
- C-H: C=CCC[C](C=C)S(C)=O + hydrogen atom, [H] | 356
- C-C: [CH2]CC=C + C=C[CH]S(C)=O | 320
- C-C: allyl radical, [CH2]C=C + [CH2]C(C=C)S(C)=O | 312
- C-S: C=CCCC(C=C)[S]=O + methyl radical, [CH3] | 229
- C-S: C=C[CH]CCC=C + C[S]=O | 173

**OCc1cocc1Cc1ccccc1**

- C-H: OCc1co[c]c1Cc1ccccc1 + hydrogen atom, [H] | 501
- C-H: OCc1[c]occ1Cc1ccccc1 + hydrogen atom, [H] | 501
- C-H: OCc1cocc1Cc1cc[c]cc1 + hydrogen atom, [H] | 473
- C-H: OCc1cocc1Cc1c[c]ccc1 + hydrogen atom, [H] | 472
- C-H: OCc1cocc1Cc1[c]cccc1 + hydrogen atom, [H] | 472
- C-C: [CH2]O + [c]1cocc1Cc1ccccc1 | 452
- O-H: [O]Cc1cocc1Cc1ccccc1 + hydrogen atom, [H] | 444
- C-C: OCc1[c]coc1 + benzyl radical, [CH2]c1ccccc1 | 418
- C-C: [CH2]c1cocc1CO + phenyl radical, [c]1ccccc1 | 388
- C-H: O[CH]c1cocc1Cc1ccccc1 + hydrogen atom, [H] | 363
- C-O: hydroxyl radical, [OH] + [CH2]c1cocc1Cc1ccccc1 | 349
- C-H: OCc1cocc1[CH]c1ccccc1 + hydrogen atom, [H] | 348